## Geometry, calculated (gas phase, Å, at the energy minimum)

### C[C@H](C#N)c1ccc(C#N)cc1, C10H8N2

20
C10H8N2
C 1.32 3.44 -1.17
H 0.68 0.18 1.99
H -2.37 -1.47 -0.37
N 0.72 -2.65 2.62
H -0.11 -2.51 -0.40
H -2.20 -1.12 1.35
N 1.64 4.51 -1.50
C 1.00 1.75 0.57
C 0.06 -0.05 -1.34
C 0.60 0.47 0.95
H 0.40 1.52 -2.77
C 0.25 -2.28 1.63
C 0.13 -0.43 0.00
C 0.45 1.22 -1.73
H 1.37 2.45 1.30
H -2.27 -2.80 0.79
C -1.91 -1.80 0.55
H -0.30 -0.75 -2.08
C -0.38 -1.80 0.39
C 0.92 2.13 -0.77

Rotational constants (GHz): 2.579, 0.482, 0.432

### C[C@H](C#N)c1ccccc1, C9H9N

19
C9H9N
C 0.26 2.42 0.02
H -0.06 2.37 1.06
H -1.11 -2.43 1.92
H 0.99 -3.50 1.14
N -3.03 1.76 -0.75
C 0.69 -2.53 0.75
C -0.49 -1.94 1.19
H 0.03 3.41 -0.37
C -0.88 -0.70 0.68
H 1.69 -0.17 -1.46
C -0.10 -0.06 -0.27
H 2.38 -2.36 -0.56
H 1.34 2.26 -0.02
C -0.44 1.32 -0.79
C 1.08 -0.66 -0.72
C 1.47 -1.90 -0.21
C -1.89 1.56 -0.78
H -1.80 -0.25 1.02
H -0.12 1.39 -1.83

Rotational constants (GHz): 2.726, 0.922, 0.771